Computed bond dissociation enthalpy by substituent (isolated molecules, 298.15 K, from a machine-learned potential, ±0.5 kcal/mol):

substituent      molecule                             product                              bond dissociation enthalpy (kcal/mol)
H                3-isopropylpyridine (CC(C)c1cccnc1)  CC(C)c1[c]nccc1 + [H]                106.3
tert-butyl       CC(C)c1cncc(C(C)(C)C)c1              CC(C)c1[c]ncc(C(C)(C)C)c1 + [H]      106.3
methyl           Cc1cncc(C(C)C)c1                     Cc1cn[c]c(C(C)C)c1 + [H]             106.4
hydroxymethyl    CC(C)c1cncc(CO)c1                    CC(C)c1[c]ncc(CO)c1 + [H]            106.4
aminomethyl      CC(C)c1cncc(CN)c1                    CC(C)c1[c]ncc(CN)c1 + [H]            106.4
isopropyl        CC(C)c1cncc(C(C)C)c1                 CC(C)c1[c]ncc(C(C)C)c1 + [H]         106.4
ethyl            CCc1cncc(C(C)C)c1                    CCc1cn[c]c(C(C)C)c1 + [H]            106.5
vinyl            C=Cc1cncc(C(C)C)c1                   C=Cc1cn[c]c(C(C)C)c1 + [H]           106.6
benzyl           CC(C)c1cncc(Cc2ccccc2)c1             CC(C)c1[c]ncc(Cc2ccccc2)c1 + [H]     106.6
acetyl           CC(=O)c1cncc(C(C)C)c1                CC(=O)c1cn[c]c(C(C)C)c1 + [H]        106.6
formyl           CC(C)c1cncc(C=O)c1                   CC(C)c1[c]ncc(C=O)c1 + [H]           106.6
carboxy          CC(C)c1cncc(C(=O)O)c1                CC(C)c1[c]ncc(C(=O)O)c1 + [H]        106.7
methoxycarbonyl  COC(=O)c1cncc(C(C)C)c1               COC(=O)c1cn[c]c(C(C)C)c1 + [H]       106.7
methylthio       CSc1cncc(C(C)C)c1                    CSc1cn[c]c(C(C)C)c1 + [H]            106.7
phenyl           CC(C)c1cncc(-c2ccccc2)c1             CC(C)c1[c]ncc(-c2ccccc2)c1 + [H]     106.7
cyclopropyl      CC(C)c1cncc(C2CC2)c1                 CC(C)c1[c]ncc(C2CC2)c1 + [H]         106.7
trifluoromethyl  CC(C)c1cncc(C(F)(F)F)c1              CC(C)c1[c]ncc(C(F)(F)F)c1 + [H]      106.7
ethynyl          C#Cc1cncc(C(C)C)c1                   C#Cc1cn[c]c(C(C)C)c1 + [H]           106.8
carbamoyl        CC(C)c1cncc(C(N)=O)c1                CC(C)c1[c]ncc(C(N)=O)c1 + [H]        106.8
methylsulfonyl   CC(C)c1cncc(S(C)(=O)=O)c1            CC(C)c1[c]ncc(S(C)(=O)=O)c1 + [H]    107.0
cyano            CC(C)c1cncc(C#N)c1                   CC(C)c1[c]ncc(C#N)c1 + [H]           107.0
methoxy          COc1cncc(C(C)C)c1                    COc1cn[c]c(C(C)C)c1 + [H]            107.1
mercapto         CC(C)c1cncc(S)c1                     CC(C)c1[c]ncc(S)c1 + [H]             107.1
bromo            CC(C)c1cncc(Br)c1                    CC(C)c1[c]ncc(Br)c1 + [H]            107.2
chloro           CC(C)c1cncc(Cl)c1                    CC(C)c1[c]ncc(Cl)c1 + [H]            107.3
acetoxy          CC(=O)Oc1cncc(C(C)C)c1               CC(=O)Oc1cn[c]c(C(C)C)c1 + [H]       107.3
dimethylamino    CC(C)c1cncc(N(C)C)c1                 CC(C)c1[c]ncc(N(C)C)c1 + [H]         107.3
amino            CC(C)c1cncc(N)c1                     CC(C)c1[c]ncc(N)c1 + [H]             107.4
nitro            CC(C)c1cncc([N+](=O)[O-])c1          CC(C)c1[c]ncc([N+](=O)[O-])c1 + [H]  107.4
hydroxy          CC(C)c1cncc(O)c1                     CC(C)c1[c]ncc(O)c1 + [H]             107.5
fluoro           CC(C)c1cncc(F)c1                     CC(C)c1[c]ncc(F)c1 + [H]             107.6
acetamido        CC(=O)Nc1cncc(C(C)C)c1               CC(=O)Nc1cn[c]c(C(C)C)c1 + [H]       107.8